Distorted molecules: computed positions (Å) and forces (eV/Å, ±0.009); atoms in the order of the SMILES, hydrogens last

**Cc1ccc([C@H](Cc2ccccc2)N=O)cc1**

Energy above the relaxed shape: 0.151 eV

atom x y z Fx Fy Fz
C1 0.302 3.233 2.956 0.009 0.012 -0.032
C2 0.667 2.092 2.049 0.000 -0.005 -0.079
C3 0.945 0.829 2.577 0.148 0.503 -3.635
C4 1.275 -0.237 1.753 -0.006 0.072 -0.094
C5 1.343 -0.063 0.368 0.005 -0.035 0.027
C6 1.642 -1.219 -0.541 0.011 0.003 -0.047
C7 0.488 -2.234 -0.609 -0.002 -0.010 0.014
C8 -0.746 -1.608 -1.194 -0.007 0.006 -0.029
C9 -1.726 -1.051 -0.374 -0.021 0.016 0.017
C10 -2.843 -0.432 -0.925 0.014 -0.014 -0.025
C11 -2.992 -0.359 -2.305 0.010 -0.012 0.000
C12 -2.018 -0.909 -3.133 0.012 0.009 0.044
C13 -0.903 -1.526 -2.577 -0.007 -0.008 -0.024
N14 2.816 -1.974 -0.004 -0.003 -0.003 0.030
O15 3.626 -2.255 -0.851 0.010 0.005 -0.017
C16 1.080 1.195 -0.163 0.007 -0.010 -0.010
C17 0.740 2.257 0.669 -0.021 0.033 0.014
H18 0.042 4.121 2.381 0.011 -0.028 0.020
H19 1.131 3.489 3.616 -0.003 0.002 -0.002
H20 -0.550 2.974 3.584 -0.004 0.005 0.009
H21 0.904 0.691 3.564 -0.159 -0.531 3.788
H22 1.487 -1.206 2.183 0.002 -0.015 0.009
H23 1.894 -0.877 -1.547 -0.005 0.004 0.011
H24 0.808 -3.080 -1.220 0.000 0.006 -0.004
H25 0.288 -2.605 0.397 0.001 -0.007 0.011
H26 -1.611 -1.097 0.702 0.004 -0.003 -0.003
H27 -3.597 -0.008 -0.277 -0.007 0.008 0.014
H28 -3.861 0.119 -2.734 0.001 0.004 0.000
H29 -2.126 -0.858 -4.206 -0.004 -0.004 -0.016
H30 -0.148 -1.957 -3.224 -0.003 0.002 0.005
H31 1.123 1.342 -1.234 0.001 -0.002 0.008
H32 0.525 3.226 0.237 0.007 -0.002 -0.004

**CS(=O)(=O)C/C(O)=C/Cc1ccccc1**

Energy above the relaxed shape: 0.379 eV

atom x y z Fx Fy Fz
C1 0.139 -2.591 0.414 -2.489 -0.756 1.271
S2 1.007 -2.525 1.925 -1.037 1.898 1.989
O3 0.069 -2.092 2.996 1.269 -0.798 -1.768
O4 1.794 -3.691 2.123 0.182 -0.724 -0.077
C5 2.111 -1.139 1.699 -0.280 0.818 0.063
C6 1.360 0.173 1.457 0.493 -1.482 0.539
O7 0.568 0.571 2.472 0.203 2.113 -0.838
C8 1.483 0.851 0.322 0.612 -0.234 -0.223
C9 0.695 2.059 -0.008 -0.303 0.537 -0.329
C10 -0.474 1.691 -0.877 0.850 -0.006 -1.415
C11 -0.416 1.902 -2.265 0.817 0.813 0.602
C12 -1.426 1.524 -3.094 -1.721 -1.085 0.437
C13 -2.540 0.855 -2.555 0.047 0.064 0.522
C14 -2.608 0.617 -1.171 -1.027 -0.687 -0.558
C15 -1.553 1.013 -0.366 -0.556 -0.023 0.340
H16 -0.622 -3.422 0.566 0.840 1.062 -0.230
H17 0.782 -2.855 -0.361 1.143 -0.341 -1.269
H18 -0.367 -1.635 0.246 0.135 -0.240 0.007
H19 2.680 -1.115 2.639 -0.109 0.006 -0.201
H20 2.776 -1.338 0.868 0.106 -0.204 -0.067
H21 0.277 -0.156 2.978 -0.486 -1.671 0.944
H22 2.191 0.454 -0.404 -0.237 0.150 0.060
H23 1.312 2.825 -0.497 -0.174 -0.236 0.114
H24 0.263 2.485 0.879 0.166 0.255 0.622
H25 0.414 2.450 -2.693 0.179 -0.051 0.139
H26 -1.431 1.697 -4.140 0.304 0.249 -0.699
H27 -3.347 0.544 -3.205 0.012 0.014 0.054
H28 -3.492 0.087 -0.718 1.065 0.665 -0.611
H29 -1.597 0.827 0.685 -0.006 -0.106 0.584

**C[C@H](F)C=O**

Energy above the relaxed shape: 0.186 eV

atom x y z Fx Fy Fz
C1 -0.610 -0.609 -0.753 -1.264 -1.213 0.092
C2 0.092 0.567 -0.179 1.819 -1.274 -0.826
F3 1.174 0.924 -1.029 -0.648 -0.167 0.740
C4 0.634 0.286 1.186 1.768 -0.211 1.615
O5 -0.010 -0.117 2.133 -0.028 0.281 -0.951
H6 -1.038 -0.420 -1.747 0.254 0.126 0.367
H7 0.045 -1.485 -0.817 0.016 0.293 -0.027
H8 -1.448 -0.905 -0.070 0.672 0.352 -0.529
H9 -0.521 1.391 -0.098 -1.391 1.923 -0.026
H10 1.760 0.476 1.334 -1.197 -0.110 -0.456